Conformers, computed (gas phase, atoms numbered as in the SMILES, hydrogens last, ±0.4 kJ/mol)

COC(=O)c1ccc2cc(C(F)(F)F)oc2c1:

conformer,shape,ΔE (kJ/mol)
1,C1-O2-C3-O4 0°; O2-C3-C5-C6 -180°; C9-C10-C11-F12 -118°,0.0
2,C1-O2-C3-O4 0°; O2-C3-C5-C6 1°; C9-C10-C11-F12 -120°,0.6

COC(=O)c1ccc2cc(C)oc2c1:

conformer,shape,ΔE (kJ/mol)
1,C1-O2-C3-O4 0°; O2-C3-C5-C6 -178°,0.0
2,C1-O2-C3-O4 0°; O2-C3-C5-C6 1°,0.2

COC(=O)c1ccc2cc(CO)oc2c1:

conformer,shape,ΔE (kJ/mol)
1,C1-O2-C3-O4 0°; O2-C3-C5-C6 -180°; C9-C10-C11-O12 -113°; C10-C11-O12-H24 -58°,0.0
2,C1-O2-C3-O4 0°; O2-C3-C5-C6 0°; C9-C10-C11-O12 113°; C10-C11-O12-H24 59°,0.1
3,C1-O2-C3-O4 0°; O2-C3-C5-C6 -179°; C9-C10-C11-O12 1°; C10-C11-O12-H24 -179°,4.2
4,C1-O2-C3-O4 0°; O2-C3-C5-C6 1°; C9-C10-C11-O12 0°; C10-C11-O12-H24 179°,4.3

COC(=O)c1ccc2cc(Cl)oc2c1:

conformer,shape,ΔE (kJ/mol)
1,C1-O2-C3-O4 0°; O2-C3-C5-C6 -180°,0.0
2,C1-O2-C3-O4 0°; O2-C3-C5-C6 0°,0.4